A distorted molecule: computed forces (eV/Å, ±0.009) and positions (Å); atoms in the order of the SMILES, hydrogens last

# C#Cc1nccc(O)n1

Energy above the relaxed shape: 0.186 eV

atom Fx Fy Fz x y z
C1 -1.294 -0.265 2.292 1.666 0.593 -2.982
C2 1.808 0.563 -3.231 1.080 0.472 -1.908
C3 -0.583 -0.299 0.798 0.432 0.340 -0.670
N4 -0.018 0.424 0.902 0.300 1.425 0.074
C5 -0.100 -1.361 -1.591 -0.318 1.283 1.277
C6 0.299 -0.758 0.120 -0.854 0.074 1.673
C7 -0.203 1.301 -0.838 -0.619 -1.027 0.801
O8 0.205 0.071 0.114 -1.144 -2.205 1.132
N9 -0.745 -0.334 2.061 -0.007 -0.903 -0.403
H10 0.163 0.023 -0.275 2.150 0.701 -3.913
H11 0.026 0.906 0.548 -0.457 2.153 1.853
H12 0.401 0.083 -0.638 -1.402 -0.068 2.617
H13 0.042 -0.353 -0.260 -0.933 -2.798 0.410